Calculated geometry (gas phase, Å, at the energy minimum)

**FC(F)[C@@H](c1nsc2ccncc12)[C@@H]1CCC[C@H]2CCNC[C@@H]2C1, C18H23F2N3S**

47
FC(F)[C@@H](c1nsc2ccncc12)[C@@H]1CCC[C@H]2CCNC[C@@H]2C1
C -2.0224 -4.9620 -1.4799
H 1.0230 2.0884 -2.9677
C 0.2226 3.9448 -2.2221
H -1.1335 0.8794 1.1812
N -2.5854 -1.2343 1.3832
S -3.8081 -1.9042 0.4686
C -0.5216 -0.8354 3.2393
C 0.5543 -0.4270 0.9265
H 0.4458 -2.2733 2.0490
H 1.6467 2.9554 -0.1186
H 0.3813 1.6016 1.6923
H 2.2503 3.2570 -2.4929
H 3.3538 1.5540 -1.3006
H -1.2841 -0.0619 3.2233
H 0.4909 -3.7940 0.2371
C -1.4578 -1.8736 1.2118
H -4.0614 -4.3003 -1.5579
C -3.0807 -4.1449 -1.1341
C 2.8698 0.6877 0.6020
H 2.2473 -0.4988 2.2670
H 2.7950 1.5574 1.2594
C -0.0751 0.9719 0.9224
C 2.0646 -0.4678 1.1941
H -0.3238 0.9232 -1.1947
N -0.7639 -4.8434 -1.0007
H 2.1870 0.2573 -1.4170
H 0.5398 4.7463 -1.5485
H -0.7517 3.5549 0.2643
H 2.4420 -1.4115 0.7889
H -2.1751 -5.7683 -2.1843
F -0.9617 -1.8423 4.0409
F 0.5914 -0.3240 3.8332
C -1.5162 -2.9796 0.2938
H 3.9209 0.3955 0.6153
C -0.5241 -3.8738 -0.1350
C 1.2773 2.8432 -2.2153
C 2.4771 1.1229 -0.8115
H 0.1225 4.3820 -3.2153
C -2.8113 -3.1232 -0.2195
H -2.0163 2.4447 -0.2444
C -0.1929 -1.4035 1.8724
H 0.3964 -0.8343 -0.0775
C 1.3706 2.1765 -0.8440
C -1.0204 2.8134 -0.4957
N -1.0928 3.4984 -1.7785
H -1.4775 2.8646 -2.4692
C -0.0124 1.6610 -0.4410

Rotational constants (GHz): 0.283, 0.149, 0.131

**FC(F)[C@@H](c1nsc2ccncc12)[C@H]1CCC[C@@H]2CCNC[C@@H]2C1, C18H23F2N3S**

47
FC(F)[C@@H](c1nsc2ccncc12)[C@H]1CCC[C@@H]2CCNC[C@@H]2C1
H -1.1688 0.0012 -1.2408
C -1.1040 -3.1139 1.2007
C 2.3469 0.3767 0.7652
C 0.4561 1.2687 -1.7502
C -0.3956 -5.6524 1.8500
H -1.1046 4.1097 -2.4981
H 2.1872 1.1442 1.5284
C -0.2275 2.2759 -2.6830
C -1.5784 -1.8599 0.6758
H 3.6613 1.5863 -0.4047
C 1.1094 -0.5128 0.7020
H -3.0919 0.4243 0.3701
H 1.3027 4.4754 -2.2020
H -1.2978 1.6218 -0.5892
F -2.4367 1.4673 1.9377
H 2.2857 3.7167 -0.1162
F -3.5421 -0.4068 2.1190
H -1.0702 -0.6788 2.3547
C -2.6419 0.2604 1.3455
H -0.0729 -2.6390 3.0482
C -1.4846 -4.1714 0.3637
H 3.1943 -0.2212 1.1070
N -0.5610 3.4782 -1.9276
H 0.7734 0.4134 -2.3547
H -0.0529 1.1546 1.2997
N -2.2632 -1.9524 -0.4369
C 1.3768 3.2226 -0.4676
H 0.4436 2.4868 -3.5294
C -0.6062 0.7910 -0.7389
H 2.9780 0.2247 -1.2663
C -1.1217 -5.4814 0.6893
C 2.7368 1.0218 -0.5552
C 1.7302 1.9491 -1.2311
C -0.1919 0.2881 0.6483
C 0.6161 4.1578 -1.4007
H 2.2460 2.2893 -2.1395
C -1.3414 -0.5159 1.3084
H 0.2882 5.0515 -0.8708
H 0.7596 3.0033 0.4056
C -0.3750 -3.4204 2.3613
H -0.0856 -6.6441 2.1501
H -1.3929 -6.3260 0.0736
H 1.1763 -1.1991 -0.1485
H 1.1010 -1.1373 1.5987
N -0.0254 -4.6533 2.6825
H -1.1518 1.8562 -3.0834
S -2.3834 -3.5310 -0.9507

Rotational constants (GHz): 0.375, 0.137, 0.127

**FC(F)[C@@]1(C(F)(F)F)C[C@@H]2CCCC[C@@H]2CO1, C11H15F5O**

32
FC(F)[C@@]1(C(F)(F)F)C[C@@H]2CCCC[C@@H]2CO1
F -1.5016 -1.5704 -2.2702
H -0.2189 2.8980 -1.5495
C 0.5963 -1.4960 -0.2764
H 1.1593 3.8485 0.3086
C -1.1250 -2.5019 1.2722
C 0.5267 2.2889 -1.0323
O -1.5845 -0.4664 0.3026
C 0.0911 0.8218 -1.0336
F -0.6391 -1.8795 2.3436
H -2.0454 0.6806 -1.3568
H 0.2761 0.4712 1.7453
H -2.7009 -2.4681 -0.9604
C 1.2246 0.5064 1.2065
H 1.8736 2.3325 2.1634
H 1.1693 -2.1023 0.4235
H 1.9233 -0.1297 1.7542
H -1.6023 1.5137 0.1329
H 2.0272 0.0103 -0.6951
C -0.9094 -1.6622 0.0048
H 0.1211 0.4504 -2.0602
C 1.7347 1.9428 1.1545
C -1.6391 -2.3426 -1.1599
C 1.0473 -0.0387 -0.2088
C 0.7714 2.8312 0.3746
F -2.4219 -2.7349 1.4897
F -0.5153 -3.6855 1.1862
H 2.7153 1.9599 0.6686
H 0.8041 -1.8850 -1.2727
F -1.0931 -3.5452 -1.4489
C -1.3452 0.6832 -0.5209
H 1.4519 2.3722 -1.6087
H -0.1718 2.8968 0.9230

Rotational constants (GHz): 0.800, 0.366, 0.305

**FC(F)[C@@]1(C(F)(F)F)C[C@@H]2CCCC[C@H]2CO1, C11H15F5O**

32
FC(F)[C@@]1(C(F)(F)F)C[C@@H]2CCCC[C@H]2CO1
H -3.4003 1.4407 1.6297
H -1.7499 1.2581 -1.7711
C 2.9199 0.5068 -0.3590
C 2.8094 -1.7951 0.5796
O 1.4441 -1.1760 -1.1782
F 3.5448 1.0000 0.7354
H 0.5736 -1.1525 1.5451
C -0.8204 -0.3641 -0.7189
C -2.0445 0.2931 -1.3450
F 3.8382 -2.0886 -0.2208
H -0.0009 1.4397 0.0685
H 0.5564 0.4230 -2.1651
C -1.3889 0.6658 1.4969
C 1.9672 -0.6378 0.0143
H -1.6676 -0.3079 1.9141
H -2.3529 2.3288 0.5377
C -3.1388 0.5144 -0.3052
H -1.0052 1.2676 2.3235
H -1.1023 -1.3548 -0.3405
C 0.9166 -0.2390 1.0542
H -3.4947 -0.4566 0.0517
C 0.2865 -0.5440 -1.7337
F 2.2143 1.5320 -0.9046
H -3.9928 1.0171 -0.7606
H 3.6662 0.1865 -1.0819
H -0.0193 -1.2090 -2.5389
C -0.2974 0.4589 0.4536
H -2.4191 -0.3179 -2.1690
C -2.6180 1.3238 0.8787
H 1.3922 0.3795 1.8152
F 3.3069 -1.4959 1.7809
F 2.0764 -2.8966 0.7136

Rotational constants (GHz): 0.833, 0.308, 0.295

**FC(F)[C@@]1(C(F)(F)F)C[C@H]2CCCC[C@H]2CO1, C11H15F5O**

32
FC(F)[C@@]1(C(F)(F)F)C[C@H]2CCCC[C@H]2CO1
C 0.6237 -0.1205 -1.1558
H -1.7838 -0.3186 0.2665
H 0.5982 -1.5576 -2.7437
F -1.3774 0.5616 2.6521
F 2.7492 1.2276 2.5582
F 0.4168 0.8510 3.8497
C 0.0657 -0.6388 -2.4836
O -0.1377 1.6104 0.4787
H -0.7936 1.5048 -1.3956
C -1.2720 -1.2617 0.0676
C 0.8659 -0.5091 1.2895
C 0.1521 1.3125 -0.8936
H -1.9962 -0.0069 -2.3123
H 0.8851 2.0271 -1.2687
C -0.2285 1.2690 2.7354
C -1.4313 -0.9367 -2.4184
H 0.2753 0.0794 -3.2803
C 0.6202 0.9979 1.4889
H -1.7526 -1.3855 -3.3593
H 1.9395 -0.6910 1.2522
H 0.4839 -1.0499 2.1545
C -1.7675 -1.8543 -1.2476
H 1.7149 -0.1125 -1.2172
H -1.2936 -2.8284 -1.4045
H -2.8432 -2.0285 -1.2033
H -0.4751 2.3231 2.8368
H 0.6951 -2.0151 -0.1915
H -1.5054 -1.9273 0.9009
F 1.7549 3.0366 1.9424
C 0.2372 -1.0393 0.0025
C 1.9533 1.7540 1.6287
F 2.6268 1.7266 0.4708

Rotational constants (GHz): 0.822, 0.365, 0.300

**FC(F)C1(C(F)(F)F)CCC1, C6H7F5**

18
FC(F)C1(C(F)(F)F)CCC1
H -1.1911 1.5533 0.6575
F -0.7735 -2.1809 -0.0810
C 0.3021 0.1825 -1.2833
C 1.2537 0.6497 1.0824
C 0.2223 -0.0722 0.2419
H -1.4859 1.4428 -1.7849
H -1.9652 -0.0397 0.7603
F -0.0473 -1.7260 1.8974
C -1.2073 0.5154 -1.2929
F 1.3394 -2.1630 0.3065
H 0.6311 -0.6612 -1.8833
C -1.2032 0.5456 0.2534
C 0.1942 -1.5420 0.5893
F 2.5058 0.2846 0.7135
H 1.1460 0.4783 2.1525
H 0.9317 1.0413 -1.4994
H -1.8103 -0.2963 -1.6895
F 1.1577 1.9876 0.8596

Rotational constants (GHz): 1.407, 1.103, 0.824